# Conformers, calculated (gas phase, atoms numbered as in the SMILES, hydrogens last, machine-learned potential, ±0.4 kJ/mol)

## C[Si](C)(C)[C@H]1C(=O)NC(=O)[C@H]1CCO

conformer	shape	relative energy (kJ/mol)
1	C1-Si2-C5-C6 -179°; C9-C11-C12-C13 -52°; C11-C12-C13-O14 -46°; C12-C13-O14-H31 82°; hydrogen bond O14-H···O10 2.14 Å	0.00
2	C1-Si2-C5-C6 63°; C9-C11-C12-C13 -73°; C11-C12-C13-O14 -64°; C12-C13-O14-H31 169°	2.10
3	C1-Si2-C5-C6 180°; C9-C11-C12-C13 -69°; C11-C12-C13-O14 80°; C12-C13-O14-H31 -67°; hydrogen bond O14-H···O10 1.92 Å	2.14
4	C1-Si2-C5-C6 177°; C9-C11-C12-C13 -160°; C11-C12-C13-O14 61°; C12-C13-O14-H31 65°	2.68
5	C1-Si2-C5-C6 55°; C9-C11-C12-C13 -149°; C11-C12-C13-O14 -55°; C12-C13-O14-H31 178°	4.72

## C[Si](C)(C)[C@H]1C(=O)NC(=O)[C@@H]1CCl

conformer	shape	relative energy (kJ/mol)
1	C1-Si2-C5-C6 -172°; C9-C11-C12-Cl13 -64°	0.00
2	C1-Si2-C5-C6 -55°; C9-C11-C12-Cl13 68°	13.14

## C[Si](C)(C)[C@H]1C(=O)NC(=O)[C@H]1CN

conformer	shape	relative energy (kJ/mol)
1	C1-Si2-C5-C6 74°; C9-C11-C12-N13 52°; C11-C12-N13-H28 -75°	0.00
2	C1-Si2-C5-C6 -56°; C9-C11-C12-N13 -65°; C11-C12-N13-H28 53°; hydrogen bond N13-H···O10 2.28 Å	5.17
3	C1-Si2-C5-C6 -57°; C9-C11-C12-N13 -168°; C11-C12-N13-H28 71°	8.13
4	C1-Si2-C5-C6 -179°; C9-C11-C12-N13 -66°; C11-C12-N13-H28 -66°	8.25
5	C1-Si2-C5-C6 64°; C9-C11-C12-N13 52°; C11-C12-N13-H28 160°	9.33

## C[Si](C)(C)[C@H]1C(=O)NC(=O)[C@H]1CO

conformer	shape	relative energy (kJ/mol)
1	C1-Si2-C5-C6 72°; C9-C11-C12-O13 53°; C11-C12-O13-H28 -75°	0.00
2	C1-Si2-C5-C6 65°; C9-C11-C12-O13 -64°; C11-C12-O13-H28 55°; hydrogen bond O13-H···O10 2.06 Å	0.79
3	C1-Si2-C5-C6 178°; C9-C11-C12-O13 -68°; C11-C12-O13-H28 49°; hydrogen bond O13-H···O10 2.08 Å	7.05
4	C1-Si2-C5-C6 -179°; C9-C11-C12-O13 -168°; C11-C12-O13-H28 175°	11.21

## C[Si](C)(C)[C@H]1C(=O)NC(=O)[C@@H]1CO

conformer	shape	relative energy (kJ/mol)
1	C1-Si2-C5-C6 -53°; C9-C11-C12-O13 66°; C11-C12-O13-H28 -49°; hydrogen bond O13-H···O10 2.11 Å	0.00
2	C1-Si2-C5-C6 66°; C9-C11-C12-O13 -65°; C11-C12-O13-H28 164°	6.26
3	C1-Si2-C5-C6 -54°; C9-C11-C12-O13 179°; C11-C12-O13-H28 -179°	7.29

## C[Si](C)(C)[C@H]1C(=O)NC(=O)[C@H]1[SiH3]

conformer	shape	relative energy (kJ/mol)
1	C1-Si2-C5-C6 -177°	0.00
2	C1-Si2-C5-C6 62°	1.92